Conformers (calculated, gas phase, atoms numbered as in the SMILES, hydrogens last, from a machine-learned potential, ±0.4 kJ/mol):

C=C[C@@H](S/C=C/B(O)O)N(C)C

conformer: shape | relative energy (kJ/mol)
- 1: C1-C2-C3-S4 129°; C2-C3-S4-C5 -145°; C3-S4-C5-C6 -170°; C5-C6-B7-O8 179°; C6-B7-O8-H19 0° | 0.00
- 2: C1-C2-C3-S4 124°; C2-C3-S4-C5 179°; C3-S4-C5-C6 169°; C5-C6-B7-O8 177°; C6-B7-O8-H19 180° | 2.33
- 3: C1-C2-C3-S4 126°; C2-C3-S4-C5 -178°; C3-S4-C5-C6 173°; C5-C6-B7-O8 2°; C6-B7-O8-H19 -179° | 12.25
- 4: C1-C2-C3-S4 112°; C2-C3-S4-C5 -72°; C3-S4-C5-C6 -175°; C5-C6-B7-O8 180°; C6-B7-O8-H19 180° | 14.49

C=C[C@@H](S/C=C\B(O)O)N(C)C

- 1: C1-C2-C3-S4 21°; C2-C3-S4-C5 56°; C3-S4-C5-C6 151°; C5-C6-B7-O8 173°; C6-B7-O8-H19 179° | 0.00
- 2: C1-C2-C3-S4 105°; C2-C3-S4-C5 -78°; C3-S4-C5-C6 132°; C5-C6-B7-O8 -6°; C6-B7-O8-H19 1° | 1.92
- 3: C1-C2-C3-S4 121°; C2-C3-S4-C5 -126°; C3-S4-C5-C6 142°; C5-C6-B7-O8 173°; C6-B7-O8-H19 179° | 4.79

CN(C)c1ccc(CO)nc1

- 1: C1-N2-C4-C5 164°; C6-C7-C8-O9 -178°; C7-C8-O9-H22 -1°; hydrogen bond O9-H···N10 1.97 Å | 0.00
- 2: C1-N2-C4-C5 178°; C6-C7-C8-O9 -179°; C7-C8-O9-H22 0°; hydrogen bond O9-H···N10 1.97 Å | 0.79
- 3: C1-N2-C4-C5 -163°; C6-C7-C8-O9 -1°; C7-C8-O9-H22 180° | 10.08
- 4: C1-N2-C4-C5 132°; C6-C7-C8-O9 -2°; C7-C8-O9-H22 178° | 11.30

N#Cc1[nH]nc(O[C@@H](Br)NCCl)c1F

- 1: N5-C6-O7-C8 11°; C6-O7-C8-Br9 76°; O7-C8-N10-C11 171°; C8-N10-C11-Cl12 -61° | 0.00
- 2: N5-C6-O7-C8 9°; C6-O7-C8-Br9 79°; O7-C8-N10-C11 85°; C8-N10-C11-Cl12 -69° | 0.50
- 3: N5-C6-O7-C8 27°; C6-O7-C8-Br9 69°; O7-C8-N10-C11 -60°; C8-N10-C11-Cl12 172° | 5.29
- 4: N5-C6-O7-C8 -1°; C6-O7-C8-Br9 135°; O7-C8-N10-C11 75°; C8-N10-C11-Cl12 -77° | 5.76
- 5: N5-C6-O7-C8 16°; C6-O7-C8-Br9 75°; O7-C8-N10-C11 65°; C8-N10-C11-Cl12 77° | 9.01

CC#CCC(=O)C[C@@H](O)N(C)C

- 1: C3-C4-C5-O6 -146°; C4-C5-C7-C8 166°; C5-C7-C8-O9 65°; C7-C8-O9-H21 -63°; C7-C8-N10-C11 170°; hydrogen bond O9-H···O6 2.09 Å | 0.00
- 2: C3-C4-C5-O6 116°; C4-C5-C7-C8 162°; C5-C7-C8-O9 65°; C7-C8-O9-H21 -60°; C7-C8-N10-C11 -66°; hydrogen bond O9-H···O6 2.06 Å | 1.15
- 3: C3-C4-C5-O6 144°; C4-C5-C7-C8 -108°; C5-C7-C8-O9 -66°; C7-C8-O9-H21 41°; C7-C8-N10-C11 -174°; hydrogen bond O9-H···O6 2.01 Å | 2.74
- 4: C3-C4-C5-O6 119°; C4-C5-C7-C8 149°; C5-C7-C8-O9 159°; C7-C8-O9-H21 172°; C7-C8-N10-C11 -53° | 8.11
- 5: C3-C4-C5-O6 2°; C4-C5-C7-C8 -117°; C5-C7-C8-O9 -65°; C7-C8-O9-H21 41°; C7-C8-N10-C11 -170°; hydrogen bond O9-H···O6 1.96 Å | 9.87

C[P@@](CCl)[C@]12CCCC[C@@H]1CCCC2

- 1: C1-P2-C3-Cl4 53°; C1-P2-C5-C6 -142°; P2 on C5 axial; C14 on C5 equatorial; C11 on C10 equatorial; P2 on C5 axial; C6 on C5 equatorial; C9 on C10 equatorial | 0.00
- 2: C1-P2-C3-Cl4 40°; C1-P2-C5-C6 -77°; P2 on C5 axial; C14 on C5 equatorial; C11 on C10 equatorial; P2 on C5 axial; C6 on C5 equatorial; C9 on C10 equatorial | 3.85
- 3: C1-P2-C3-Cl4 38°; C1-P2-C5-C6 172°; P2 on C5 axial; C14 on C5 equatorial; C11 on C10 equatorial; P2 on C5 axial; C6 on C5 equatorial; C9 on C10 equatorial | 8.54
- 4: C1-P2-C3-Cl4 -154°; C1-P2-C5-C6 -152°; P2 on C5 axial; C14 on C5 equatorial; C11 on C10 equatorial; P2 on C5 axial; C6 on C5 equatorial; C9 on C10 equatorial | 10.66
- 5: C1-P2-C3-Cl4 -160°; C1-P2-C5-C6 -30°; P2 on C5 axial; C14 on C5 equatorial; C11 on C10 equatorial; P2 on C5 axial; C6 on C5 equatorial; C9 on C10 equatorial | 12.12